Bond lengths and angles of ONc1ccns1, computed (gas phase, atoms numbered as in the SMILES, hydrogens last)

bond,length (Å)
O1-N2,1.424
N2-C3,1.398
C3:C4,1.372
C4:C5,1.415
C5:N6,1.318
N6:S7,1.650
S7:C3,1.710
O1-H8,0.961
N2-H9,1.012
C4-H10,1.078
C5-H11,1.081

angle,value (degrees)
O1-N2-C3,109.7
N2-C3-C4,127.7
N2-C3-S7,122.8
C4-C3-S7,109.3
C3-C4-C5,109.4
C4-C5-N6,117.2
C5-N6-S7,109.1
N6-S7-C3,95.0